## Computed bond dissociation enthalpy by substituent (gas phase, 298.15 K, ±0.03 eV)

{"substituent": "dimethylamino", "molecule": "CSc1cccc(C(=O)OCN(C)C)c1", "product": "CSc1c[c]cc(C(=O)OCN(C)C)c1 + [H]", "bond_dissociation_enthalpy_ev": 4.893}
{"substituent": "ethyl", "molecule": "CCCOC(=O)c1cccc(SC)c1", "product": "CCCOC(=O)c1c[c]cc(SC)c1 + [H]", "bond_dissociation_enthalpy_ev": 4.892}
{"substituent": "methylsulfonyl", "molecule": "CSc1cccc(C(=O)OCS(C)(=O)=O)c1", "product": "CSc1c[c]cc(C(=O)OCS(C)(=O)=O)c1 + [H]", "bond_dissociation_enthalpy_ev": 4.908}
{"substituent": "carbamoyl", "molecule": "CSc1cccc(C(=O)OCC(N)=O)c1", "product": "CSc1c[c]cc(C(=O)OCC(N)=O)c1 + [H]", "bond_dissociation_enthalpy_ev": 4.904}
{"substituent": "fluoro", "molecule": "CSc1cccc(C(=O)OCF)c1", "product": "CSc1c[c]cc(C(=O)OCF)c1 + [H]", "bond_dissociation_enthalpy_ev": 4.902}
{"substituent": "acetyl", "molecule": "CSc1cccc(C(=O)OCC(C)=O)c1", "product": "CSc1c[c]cc(C(=O)OCC(C)=O)c1 + [H]", "bond_dissociation_enthalpy_ev": 4.896}
{"substituent": "trifluoromethyl", "molecule": "CSc1cccc(C(=O)OCC(F)(F)F)c1", "product": "CSc1c[c]cc(C(=O)OCC(F)(F)F)c1 + [H]", "bond_dissociation_enthalpy_ev": 4.904}
{"substituent": "vinyl", "molecule": "C=CCOC(=O)c1cccc(SC)c1", "product": "C=CCOC(=O)c1c[c]cc(SC)c1 + [H]", "bond_dissociation_enthalpy_ev": 4.894}
{"substituent": "methylthio", "molecule": "CSCOC(=O)c1cccc(SC)c1", "product": "CSCOC(=O)c1c[c]cc(SC)c1 + [H]", "bond_dissociation_enthalpy_ev": 4.896}
{"substituent": "tert-butyl", "molecule": "CSc1cccc(C(=O)OCC(C)(C)C)c1", "product": "CSc1c[c]cc(C(=O)OCC(C)(C)C)c1 + [H]", "bond_dissociation_enthalpy_ev": 4.892}
{"substituent": "methyl", "molecule": "CCOC(=O)c1cccc(SC)c1", "product": "CCOC(=O)c1c[c]cc(SC)c1 + [H]", "bond_dissociation_enthalpy_ev": 4.893}
{"substituent": "chloro", "molecule": "CSc1cccc(C(=O)OCCl)c1", "product": "CSc1c[c]cc(C(=O)OCCl)c1 + [H]", "bond_dissociation_enthalpy_ev": 4.903}
{"substituent": "methoxy", "molecule": "COCOC(=O)c1cccc(SC)c1", "product": "COCOC(=O)c1c[c]cc(SC)c1 + [H]", "bond_dissociation_enthalpy_ev": 4.899}
{"substituent": "acetoxy", "molecule": "CSc1cccc(C(=O)OCOC(C)=O)c1", "product": "CSc1c[c]cc(C(=O)OCOC(C)=O)c1 + [H]", "bond_dissociation_enthalpy_ev": 4.900}
{"substituent": "acetamido", "molecule": "CSc1cccc(C(=O)OCNC(C)=O)c1", "product": "CSc1c[c]cc(C(=O)OCNC(C)=O)c1 + [H]", "bond_dissociation_enthalpy_ev": 4.897}
{"substituent": "ethynyl", "molecule": "C#CCOC(=O)c1cccc(SC)c1", "product": "C#CCOC(=O)c1c[c]cc(SC)c1 + [H]", "bond_dissociation_enthalpy_ev": 4.898}
{"substituent": "hydroxy", "molecule": "CSc1cccc(C(=O)OCO)c1", "product": "CSc1c[c]cc(C(=O)OCO)c1 + [H]", "bond_dissociation_enthalpy_ev": 4.900}
{"substituent": "aminomethyl", "molecule": "CSc1cccc(C(=O)OCCN)c1", "product": "CSc1c[c]cc(C(=O)OCCN)c1 + [H]", "bond_dissociation_enthalpy_ev": 4.893}
{"substituent": "hydroxymethyl", "molecule": "CSc1cccc(C(=O)OCCO)c1", "product": "CSc1c[c]cc(C(=O)OCCO)c1 + [H]", "bond_dissociation_enthalpy_ev": 4.897}
{"substituent": "formyl", "molecule": "CSc1cccc(C(=O)OCC=O)c1", "product": "CSc1c[c]cc(C(=O)OCC=O)c1 + [H]", "bond_dissociation_enthalpy_ev": 4.898}
{"substituent": "mercapto", "molecule": "CSc1cccc(C(=O)OCS)c1", "product": "CSc1c[c]cc(C(=O)OCS)c1 + [H]", "bond_dissociation_enthalpy_ev": 4.900}
{"substituent": "bromo", "molecule": "CSc1cccc(C(=O)OCBr)c1", "product": "CSc1c[c]cc(C(=O)OCBr)c1 + [H]", "bond_dissociation_enthalpy_ev": 4.879}
{"substituent": "phenyl", "molecule": "CSc1cccc(C(=O)OCc2ccccc2)c1", "product": "CSc1c[c]cc(C(=O)OCc2ccccc2)c1 + [H]", "bond_dissociation_enthalpy_ev": 4.893}
{"substituent": "cyano", "molecule": "CSc1cccc(C(=O)OCC#N)c1", "product": "CSc1c[c]cc(C(=O)OCC#N)c1 + [H]", "bond_dissociation_enthalpy_ev": 4.908}
{"substituent": "amino", "molecule": "CSc1cccc(C(=O)OCN)c1", "product": "CSc1c[c]cc(C(=O)OCN)c1 + [H]", "bond_dissociation_enthalpy_ev": 4.892}
{"substituent": "carboxy", "molecule": "CSc1cccc(C(=O)OCC(=O)O)c1", "product": "CSc1c[c]cc(C(=O)OCC(=O)O)c1 + [H]", "bond_dissociation_enthalpy_ev": 4.898}
{"substituent": "methoxycarbonyl", "molecule": "COC(=O)COC(=O)c1cccc(SC)c1", "product": "COC(=O)COC(=O)c1c[c]cc(SC)c1 + [H]", "bond_dissociation_enthalpy_ev": 4.897}
{"substituent": "H", "molecule": "COC(=O)c1cccc(SC)c1", "product": "COC(=O)c1c[c]cc(SC)c1 + [H]", "bond_dissociation_enthalpy_ev": 4.894}
{"substituent": "nitro", "molecule": "CSc1cccc(C(=O)OC[N+](=O)[O-])c1", "product": "CSc1c[c]cc(C(=O)OC[N+](=O)[O-])c1 + [H]", "bond_dissociation_enthalpy_ev": 4.907}
{"substituent": "cyclopropyl", "molecule": "CSc1cccc(C(=O)OCC2CC2)c1", "product": "CSc1c[c]cc(C(=O)OCC2CC2)c1 + [H]", "bond_dissociation_enthalpy_ev": 4.892}
{"substituent": "isopropyl", "molecule": "CSc1cccc(C(=O)OCC(C)C)c1", "product": "CSc1c[c]cc(C(=O)OCC(C)C)c1 + [H]", "bond_dissociation_enthalpy_ev": 4.893}